## Computed enthalpies of isomers (gas phase, 298.15 K)

### C6H12ClNO (±0.19 kcal/mol)

isomer: ΔH relative to the lowest isomer listed (kcal/mol)
CN(C)/C=C/OCCCl: 0.0
CN(C)/C=C\OCCCl: 0.8

### C12H17BN2O4S (±0.3 kcal/mol)

COC(=O)n1ccc(/C=C\[C@]2(C)CCS[C@H]2B(O)O)n1: 0.0
COC(=O)n1ccc(/C=C/[C@]2(C)CCS[C@H]2B(O)O)n1: 0.5
COC(=O)n1ccc(/C=C\[C@]2(C)CCS[C@@H]2B(O)O)n1: 2.3
COC(=O)n1ccc(/C=C/[C@]2(C)CCS[C@@H]2B(O)O)n1: 3.1

### C8H11ClO (±0.5 kcal/mol)

CC(C)(C)c1ccc(Cl)o1: 0.0
O=C[C@H]1CCC=C[C@@H]1CCl: 1.4
CC(C)(C)c1cocc1Cl: 3.3
C=C(/C=C/CCl)CC(C)=O: 11.3
CC(=O)C/C=C/C=C/CCl: 11.8
C=C(C)CC(=O)/C=C/CCl: 14.6
Cl[C@H]1CCC=C[C@@H]1[C@@H]1CO1: 22.5
C=C[C@H](Cl)O/C=C/C(=C)C: 33.1